Geometry and vibrations of Nc1cn(CS[C@@H]2C[C@@H](O)CO2)cc1/N=C\[C@H]1OCCN1B(O)O, C13H21BN4O5S, computed (isolated molecules, Å, at the energy minimum)

Harmonic vibrations (cm^-1): 7, 26, 29, 34, 54, 63, 76, 81, 94, 102, 116, 133, 136, 190, 201, 222, 226, 253, 264, 282, 290, 302, 309, 356, 391, 399, 412, 441, 445, 450, 462, 494, 554, 578, 584, 614, 619, 625, 639, 659, 677, 695, 710, 717, 725, 737, 762, 789, 791, 833, 844, 869, 898, 905, 920, 925, 933, 948, 959, 975, 984, 999, 1018, 1026, 1067, 1076, 1084, 1091, 1106, 1113, 1116, 1176, 1189, 1195, 1200, 1208, 1208, 1227, 1230, 1260, 1262, 1269, 1296, 1309, 1310, 1321, 1341, 1346, 1359, 1371, 1385, 1388, 1398, 1412, 1421, 1424, 1452, 1465, 1472, 1484, 1500, 1502, 1524, 1537, 1565, 1632, 1656, 1689, 3028, 3046, 3051, 3059, 3069, 3082, 3095, 3103, 3119, 3123, 3133, 3135, 3146, 3149, 3260, 3286, 3526, 3632, 3766, 3839, 3904
Zero-point energy: 228.8 kcal/mol
Entropy at 298.15 K (vibrations below 60 cm^-1 counted as 60): 684.7 J/(mol K)
Rotational constants (GHz): 0.253, 0.179, 0.118

45
Nc1cn(CS[C@@H]2C[C@@H](O)CO2)cc1/N=C\[C@H]1OCCN1B(O)O C13H21BN4O5S
N -0.029 2.523 0.831
H -0.465 -1.767 -5.311
C 0.226 1.839 -0.324
H 0.303 -4.090 3.419
C -0.271 -1.934 -4.253
H -2.006 4.191 -2.449
N 0.868 -0.934 -2.498
C -0.431 -0.311 -2.601
C -0.540 2.399 -1.329
H -0.438 -2.548 4.929
C -0.406 1.057 -3.254
H 1.028 -1.533 0.695
C 1.127 -1.472 -3.825
O -1.185 -1.158 -3.472
C -1.288 3.466 -0.744
H 0.965 1.059 -0.356
H 1.494 1.686 1.935
H -0.919 -0.261 -1.630
C 1.086 -1.525 3.750
H 2.645 -2.819 -0.578
H -0.372 1.038 -4.342
H -0.428 -2.987 -4.021
N -2.208 4.239 -1.460
H -0.681 -0.190 1.486
C -0.228 -2.274 3.893
H -1.760 -0.755 4.152
N -0.523 2.205 -2.712
H -2.238 5.199 -1.158
C -0.380 -0.280 2.526
O 2.421 -2.392 -1.404
C -1.235 -1.263 3.345
B 1.320 -1.571 -1.309
S -0.444 1.358 3.295
H 1.850 -2.280 -3.778
C -0.973 3.505 0.590
H -1.964 -1.773 2.721
H 0.840 3.198 2.588
H 1.954 -2.175 3.666
H 1.506 -0.696 -4.491
O 0.944 -0.815 2.524
O -0.273 -3.417 3.051
O 0.640 -1.304 -0.157
H -1.343 4.124 1.389
H 1.224 -0.822 4.577
C 0.585 2.261 2.096